# Bonds broken and formed (calculated, isolated molecules, 298.15 K, bond dissociation enthalpies in kJ/mol, machine-learned potential, ±2 kJ/mol)

NC(C(=O)O)C(=O)OCS + Cl -> NC(Cl)C(=O)OCS + O=CO: ΔH 34.3 kJ/mol
  broken: C-C in NC(C(=O)O)C(=O)OCS 289.8, Cl-H in Cl 431.1
  formed: C-Cl in NC(Cl)C(=O)OCS 275.0, C-H in O=CO 411.6

NC(C(=O)OCC(F)(F)F)C1CC1 + F -> NC(F)C(=O)OCC(F)(F)F + C1CC1: ΔH 43.1 kJ/mol
  broken: C-C in NC(C(=O)OCC(F)(F)F)C1CC1 330.3, F-H in F 570.3
  formed: C-F in NC(F)C(=O)OCC(F)(F)F 402.8, C-H in C1CC1 454.7

NC(C(=O)OCC(F)(F)F)[N+](=O)[O-] + O -> OCC(F)(F)F + NC(C(=O)O)[N+](=O)[O-]: ΔH 4.2 kJ/mol
  broken: C-O in NC(C(=O)OCC(F)(F)F)[N+](=O)[O-] 377.6, O-H in O 496.4
  formed: C-O in OCC(F)(F)F 397.9, O-H in NC(C(=O)O)[N+](=O)[O-] 471.9

NC(C(=O)OCC(F)(F)F)c1ccccc1 + Cl -> Clc1ccccc1 + NCC(=O)OCC(F)(F)F: ΔH 32.8 kJ/mol
  broken: C-C in NC(C(=O)OCC(F)(F)F)c1ccccc1 341.5, Cl-H in Cl 431.1
  formed: C-Cl in Clc1ccccc1 405.4, C-H in NCC(=O)OCC(F)(F)F 334.4